**Computed electron affinities of radicals (isolated molecules, 298.15 K, ±0.4 kcal/mol)**

{"radical": "CP(C)CO[O]", "anion": "CP(C)CO[O-]", "electron_affinity_kcal_per_mol": 35.4}
{"radical": "CC=C[O]", "anion": "CC=C[O-]", "electron_affinity_kcal_per_mol": 37.1}
{"radical": "CP(C)C=C[S]", "anion": "CP(C)C=C[S-]", "electron_affinity_kcal_per_mol": 55.5}
{"radical": "[O]OC(=O)C[SiH3]", "anion": "O=C(C[SiH3])O[O-]", "electron_affinity_kcal_per_mol": 58.9}
{"radical": "O=[N+]([O-])C1(C(F)F)C[N]1", "anion": "O=[N+]([O-])C1(C(F)F)C[N-]1", "electron_affinity_kcal_per_mol": 59.1}
{"radical": "C[C](C(N)=O)C(=O)O", "anion": "C[C-](C(N)=O)C(=O)O", "electron_affinity_kcal_per_mol": 62.0}
{"radical": "NCC([O])CBr", "anion": "NCC([O-])CBr", "electron_affinity_kcal_per_mol": 63.2}
{"radical": "O=C([CH][SiH3])OO", "anion": "O=C([CH-][SiH3])OO", "electron_affinity_kcal_per_mol": 64.8}
{"radical": "C=CC(=O)[CH]C=O", "anion": "C=CC(=O)[CH-]C=O", "electron_affinity_kcal_per_mol": 66.7}
{"radical": "[C]#CC1CCOC1", "anion": "[C-]#CC1CCOC1", "electron_affinity_kcal_per_mol": 71.3}
{"radical": "[C]#Cc1nc(CC)co1", "anion": "[C-]#Cc1nc(CC)co1", "electron_affinity_kcal_per_mol": 81.4}
{"radical": "[NH]C(=O)c1cnns1", "anion": "[NH-]C(=O)c1cnns1", "electron_affinity_kcal_per_mol": 85.9}
{"radical": "CC(C([NH])=O)C(=O)O", "anion": "CC(C([NH-])=O)C(=O)O", "electron_affinity_kcal_per_mol": 90.6}
{"radical": "CC(C(N)=O)C([O])=O", "anion": "CC(C(N)=O)C(=O)[O-]", "electron_affinity_kcal_per_mol": 93.2}
{"radical": "C=C(C)COS([O])(=O)=O", "anion": "C=C(C)COS(=O)(=O)[O-]", "electron_affinity_kcal_per_mol": 111.1}